Geometry, computed (isolated molecules, Å, at the energy minimum)

52
C16H32NO2P
C 0.4281 2.1642 0.9575
H 1.0531 2.0071 1.8418
C -3.8550 2.4799 1.6830
H -2.8973 -0.7457 2.5197
H -1.2436 2.5137 2.2222
C 3.0347 -1.6920 0.0089
C -1.3112 -0.4310 0.3806
H -0.9234 0.0652 -2.5611
C 0.9664 1.3180 -0.1920
O 2.3532 -0.5707 -0.5623
H 5.3410 -0.5944 0.4781
H -4.8609 2.8838 1.5521
H -4.7984 0.6097 2.1318
H -1.6532 0.1734 -0.4601
H -2.6608 4.1167 0.9312
H 1.5478 -0.1280 1.2604
H -1.6910 -3.2331 -2.5964
H -2.3875 -1.9142 -1.6413
C 4.0531 -2.3611 -2.0527
H -3.9387 0.6054 0.6049
H 0.8254 -0.0498 -2.8754
C 0.0335 -1.0873 0.0596
C -1.3442 0.4398 1.6497
H 0.5074 3.2198 0.6929
C 1.2396 -0.1312 0.2041
C -2.9699 3.1146 0.6116
H 6.1668 -1.1908 -0.9653
H -0.3053 -1.0638 -3.7750
H -2.6206 0.7700 3.3532
N 4.2536 -1.9528 -0.6713
C 5.2070 -0.8621 -0.5693
H 4.8895 0.0312 -1.1196
C -1.0215 1.9082 1.3354
C -3.8867 0.9522 1.6398
P 0.0986 -1.9753 -1.5884
C -1.6044 -2.6717 -1.6661
H 2.3994 -2.5788 -0.0560
H -0.5838 0.0779 2.3513
H 0.2946 1.3798 -1.0471
O -1.8362 2.3484 0.2526
H 1.9253 1.7304 -0.5070
H 4.9945 -2.7351 -2.4531
C -0.1034 -0.6124 -2.8030
H -3.5300 3.2200 -0.3170
H 3.7051 -1.5373 -2.6874
H 3.2481 -1.4644 1.0597
H 0.1813 -1.9013 0.7805
H -3.5301 2.7926 2.6779
C -2.6956 0.3161 2.3596
H 3.3111 -3.1561 -2.0919
H -2.0474 -1.2268 0.5025
H -1.7581 -3.3709 -0.8436
SMILES: CN(C)CO[C@H]1CC[C@H]2OCCCC[C@H]2C[C@H]1P(C)C